Conformers, computed (gas phase, atoms numbered as in the SMILES, hydrogens last, ±0.1 kcal/mol):

**CP(C)[C@H]1C(=O)NC(=O)[C@H]1c1ccc(N)cc1**

{"conformer": "1", "shape": "C1-P2-C4-C5 64°; C8-C10-C11-C12 40°; C13-C14-N15-H29 -26°", "relative_energy_kcal_per_mol": 0.00}
{"conformer": "2", "shape": "C1-P2-C4-C5 165°; C8-C10-C11-C12 -144°; C13-C14-N15-H29 -27°", "relative_energy_kcal_per_mol": 0.17}
{"conformer": "3", "shape": "C1-P2-C4-C5 -39°; C8-C10-C11-C12 25°; C13-C14-N15-H29 -26°", "relative_energy_kcal_per_mol": 0.90}
{"conformer": "4", "shape": "C1-P2-C4-C5 77°; C8-C10-C11-C12 -113°; C13-C14-N15-H29 -26°", "relative_energy_kcal_per_mol": 1.01}

**CP(C)[C@H]1C(=O)NC(=O)[C@@H]1c1ccc(N)cc1**

{"conformer": "1", "shape": "C1-P2-C4-C5 -41°; C8-C10-C11-C12 -39°; C13-C14-N15-H29 27°", "relative_energy_kcal_per_mol": 0.00}
{"conformer": "2", "shape": "C1-P2-C4-C5 74°; C8-C10-C11-C12 -66°; C13-C14-N15-H29 27°", "relative_energy_kcal_per_mol": 0.08}
{"conformer": "3", "shape": "C1-P2-C4-C5 73°; C8-C10-C11-C12 105°; C13-C14-N15-H29 -157°", "relative_energy_kcal_per_mol": 0.08}
{"conformer": "4", "shape": "C1-P2-C4-C5 -41°; C8-C10-C11-C12 156°; C13-C14-N15-H29 157°", "relative_energy_kcal_per_mol": 0.24}
{"conformer": "5", "shape": "C1-P2-C4-C5 -167°; C8-C10-C11-C12 -64°; C13-C14-N15-H29 157°", "relative_energy_kcal_per_mol": 1.82}

**CC(C)c1cc(NC(=O)[C@H]2CCCCNCC2)ccc1S(C)(=O)=O**

{"conformer": "1", "shape": "C1-C2-C4-C5 -66°; C5-C6-N7-C8 -6°; C6-N7-C8-O9 2°; N7-C8-C10-C11 -56°; C19-C20-S21-C22 -109°; hydrogen bond N7-H···N15 2.18 Å", "relative_energy_kcal_per_mol": 0.00}
{"conformer": "2", "shape": "C1-C2-C4-C5 -65°; C5-C6-N7-C8 -3°; C6-N7-C8-O9 1°; N7-C8-C10-C11 -55°; C19-C20-S21-C22 2°; hydrogen bond N7-H···N15 2.17 Å", "relative_energy_kcal_per_mol": 3.29}
{"conformer": "3", "shape": "C1-C2-C4-C5 -51°; C5-C6-N7-C8 173°; C6-N7-C8-O9 1°; N7-C8-C10-C11 -94°; C19-C20-S21-C22 106°", "relative_energy_kcal_per_mol": 4.23}
{"conformer": "4", "shape": "C1-C2-C4-C5 -70°; C5-C6-N7-C8 -173°; C6-N7-C8-O9 1°; N7-C8-C10-C11 101°; C19-C20-S21-C22 -107°", "relative_energy_kcal_per_mol": 4.81}

**O=C[C@H]1C(=O)OC[C@H]1Oc1ccccc1**

{"conformer": "1", "shape": "O1-C2-C3-C4 155°; C7-C8-O9-C10 -75°; C8-O9-C10-C11 -5°", "relative_energy_kcal_per_mol": 0.00}
{"conformer": "2", "shape": "O1-C2-C3-C4 -169°; C7-C8-O9-C10 -110°; C8-O9-C10-C11 -56°", "relative_energy_kcal_per_mol": 1.08}
{"conformer": "3", "shape": "O1-C2-C3-C4 -25°; C7-C8-O9-C10 -173°; C8-O9-C10-C11 4°", "relative_energy_kcal_per_mol": 1.35}
{"conformer": "4", "shape": "O1-C2-C3-C4 -27°; C7-C8-O9-C10 -75°; C8-O9-C10-C11 176°", "relative_energy_kcal_per_mol": 2.06}
{"conformer": "5", "shape": "O1-C2-C3-C4 126°; C7-C8-O9-C10 -165°; C8-O9-C10-C11 173°", "relative_energy_kcal_per_mol": 2.12}

**O=C[C@H]1C(=O)OC[C@@H]1Oc1ccccc1**

{"conformer": "1", "shape": "O1-C2-C3-C4 -130°; C7-C8-O9-C10 175°; C8-O9-C10-C11 -6°", "relative_energy_kcal_per_mol": 0.00}
{"conformer": "2", "shape": "O1-C2-C3-C4 -113°; C7-C8-O9-C10 76°; C8-O9-C10-C11 2°", "relative_energy_kcal_per_mol": 0.55}

**CC[C@H]1CC[C@H]2CC[C@H](N(C)C)CN(/C=N\c3conn3)C[C@@H]21**

{"conformer": "1", "shape": "C1-C2-C3-C4 62°; C8-C9-N10-C11 57°; C13-N14-C15-N16 172°; C15-N16-C17-C18 -120°", "relative_energy_kcal_per_mol": 0.00}
{"conformer": "2", "shape": "C1-C2-C3-C4 72°; C8-C9-N10-C11 57°; C13-N14-C15-N16 167°; C15-N16-C17-C18 -109°", "relative_energy_kcal_per_mol": 0.58}
{"conformer": "3", "shape": "C1-C2-C3-C4 70°; C8-C9-N10-C11 -58°; C13-N14-C15-N16 -5°; C15-N16-C17-C18 -77°", "relative_energy_kcal_per_mol": 2.20}
{"conformer": "4", "shape": "C1-C2-C3-C4 -180°; C8-C9-N10-C11 -59°; C13-N14-C15-N16 -8°; C15-N16-C17-C18 -68°", "relative_energy_kcal_per_mol": 2.24}